Electron affinities of radicals (calculated, isolated molecules, 298.15 K, from a machine-learned potential, ±3 kJ/mol)

radical	anion	electron affinity (kJ/mol)
C=CC(C[NH])CC(C=C)OC(F)(F)F	C=CC(C[NH-])CC(C=C)OC(F)(F)F	120
CO[C]1C(=O)NC(=O)C1c1ccc(N)cc1	CO[C-]1C(=O)NC(=O)C1c1ccc(N)cc1	174
COC1C(=O)NC(=O)C1c1ccc([NH])cc1	COC1C(=O)NC(=O)C1c1ccc([NH-])cc1	192
COC(=O)[C](C[SiH3])CC=O	COC(=O)[C-](C[SiH3])CC=O	195
COC(=O)[CH]C#CCC=O	COC(=O)[CH-]C#CCC=O	211
COC(=O)CC#C[CH]C=O	COC(=O)CC#C[CH-]C=O	213
COC1[C](c2ccc(N)cc2)C(=O)NC1=O	COC1C(=O)NC(=O)[C-]1c1ccc(N)cc1	214
CC(C)(C)c1cccc(C(=O)O[CH]S(C)(=O)=O)c1	CC(C)(C)c1cccc(C(=O)O[CH-]S(C)(=O)=O)c1	220
[CH2]C(=O)Oc1ccc(C(F)(F)F)c(C=C)c1	C=Cc1cc(OC([CH2-])=O)ccc1C(F)(F)F	243
[CH2]S(=O)(=O)COC(=O)c1cccc(C(C)(C)C)c1	[CH2-]S(=O)(=O)COC(=O)c1cccc(C(C)(C)C)c1	245
COC1C(=O)[N]C(=O)C1c1ccc(N)cc1	COC1C(=O)[N-]C(=O)C1c1ccc(N)cc1	369